Bond lengths and angles of COC(=O)C=C=CSC, computed (isolated molecules, atoms numbered as in the SMILES, hydrogens last)

bond	length (Å)
C1-O2	1.431
O2-C3	1.341
C3=O4	1.206
C3-C5	1.481
C5=C6	1.313
C6=C7	1.306
C7-S8	1.752
S8-C9	1.795

angle	value (degrees)
C1-O2-C3	114.1
O2-C3-O4	123.8
O2-C3-C5	112.9
O4-C3-C5	123.2
C3-C5-C6	123.5
C5-C6-C7	178.9
C6-C7-S8	125.6
C7-S8-C9	100.1